**Computed conformers (isolated molecules, atoms numbered as in the SMILES, hydrogens last, from a machine-learned potential, ±0.1 kcal/mol)**

C1=C(Oc2ccccc2)[C@H]1c1ccncc1:

conformer	shape	energy above the lowest (kcal/mol)
1	C1-C2-O3-C4 -1°; C2-O3-C4-C5 -6°; C2-C10-C11-C12 -150°	0.00
2	C1-C2-O3-C4 -3°; C2-O3-C4-C5 -16°; C2-C10-C11-C12 -150°	0.02
3	C1-C2-O3-C4 4°; C2-O3-C4-C5 11°; C2-C10-C11-C12 -147°	0.08

C1=C(c2ccco2)[C@H]1Cc1ccccc1:

conformer	shape	energy above the lowest (kcal/mol)
1	C1-C2-C3-C4 -179°; C2-C8-C9-C10 -86°; C8-C9-C10-C11 -81°	0.00
2	C1-C2-C3-C4 -178°; C2-C8-C9-C10 147°; C8-C9-C10-C11 -85°	1.14
3	C1-C2-C3-C4 -1°; C2-C8-C9-C10 150°; C8-C9-C10-C11 -87°	1.96
4	C1-C2-C3-C4 0°; C2-C8-C9-C10 -100°; C8-C9-C10-C11 -103°	1.99